Electron affinities of radicals (calculated, isolated molecules, 298.15 K, ±2 kJ/mol):

radical	anion	electron affinity (kJ/mol)
[O]C(=O)CCC(F)S	O=C([O-])CCC(F)S	358.8
O=C(O)[CH]CC(F)S	O=C(O)[CH-]CC(F)S	214.8
O=C(O)CCC(F)[S]	O=C(O)CCC(F)[S-]	258.6
[O]C(=O)CCOC(=O)OCc1ccccc1	O=C([O-])CCOC(=O)OCc1ccccc1	369.3
O=C(O)[CH]COC(=O)OCc1ccccc1	O=C(O)[CH-]COC(=O)OCc1ccccc1	229.2
COc1ccc2c(C[NH])c[nH]c2c1	COc1ccc2c(C[NH-])c[nH]c2c1	81.3
COc1ccc2c(c1)[N]C=C2CN	COc1ccc2c(CN)c[n-]c2c1	231.0